## Computed reaction enthalpies from bond strengths (gas phase, 298.15 K, bond dissociation enthalpies in kcal/mol, from a machine-learned potential, ±0.6 kcal/mol)

CC(=O)OC1CCN(C(C)(C)C)CC1 + Cl → CC(=O)OCl + CC(C)(C)N1CCCCC1; broken O-C in CC(=O)OC1CCN(C(C)(C)C)CC1 91.0, Cl-H in Cl 103.0; formed O-Cl in CC(=O)OCl 47.0, C-H in CC(C)(C)N1CCCCC1 99.2; ΔH 194.0 - 146.2 = 47.8 kcal/mol